Relaxed molecules, computed positions (Å). Atoms in no particular order

atom  x (Å)   y (Å)   z (Å)
H1    2.431   0.278   -0.422
H2    1.340   2.396   1.544
H3    0.607   -0.563  -0.712
H4    -0.736  1.296   1.347
C5    0.093   0.917   0.757
H6    -1.330  -2.285  -1.431
H7    -2.246  0.501   -0.535
C8    1.269   1.541   0.883
C9    -1.503  -0.147  -1.000
C10   -0.240  -0.247  -0.104
C11   -0.895  -1.487  0.559
C12   2.527   1.173   0.181
C13   -1.789  -1.632  -0.691
H14   -1.481  -1.184  1.428
H15   -0.245  -2.314  0.836
H16   3.352   1.050   0.876
H17   -2.823  -1.932  -0.543
Cl18  3.033   2.488   -0.939
H19   -1.363  0.154   -2.035

Bonds of each atom but hydrogen, with their lengths:
C5: H4 1.086, C8 1.337, C10 1.486
C8: H2 1.083, C5 1.337, C12 1.487
C9: H7 1.090, C10 1.552, C13 1.544, H19 1.087
C10: H3 1.089, C5 1.486, C9 1.552, C11 1.551
C11: C10 1.551, C13 1.544, H14 1.091, H15 1.088
C12: H1 1.083, C8 1.487, H16 1.086, Cl18 1.800
C13: H6 1.088, C9 1.544, C11 1.544, H17 1.087
Cl18: C12 1.800

Double bond: C5=C8

SMILES: ClC/C=C\C1CCC1

Atoms in the order of the SMILES: Cl18, C12, C8, C5, C10, C9, C13, C11

atom  x (Å)   y (Å)   z (Å)
H1    1.048   1.708   -0.325
C2    -1.076  1.841   -1.981
H3    -2.647  0.998   -0.648
H4    -1.411  2.024   0.210
H5    -0.450  2.721   -2.000
H6    -0.810  -0.333  -1.687
C7    -0.544  0.629   -1.275
H8    0.843   -2.956  3.179
H9    1.580   0.366   -1.361
C10   0.825   0.690   -0.643
H11   0.703   -3.466  0.947
C12   0.890   -0.206  0.567
C13   -1.657  1.425   -0.655
N14   0.867   -2.191  2.534
H15   0.947   -1.228  2.834
N16   0.789   -1.556  0.249
H17   -1.677  1.692   -2.865
C18   0.784   -2.419  1.221
O19   0.998   0.259   1.698

Bonds of each atom but hydrogen, with their lengths:
C2: H5 1.080, C7 1.500, C13 1.506, H17 1.079
C7: C2 1.500, H6 1.080, C10 1.509, C13 1.502
C10: H1 1.090, C7 1.509, H9 1.091, C12 1.507
C12: C10 1.507, N16 1.391, O19 1.228
C13: C2 1.506, H3 1.078, H4 1.081, C7 1.502
N14: H8 1.001, H15 1.012, C18 1.335
N16: C12 1.391, C18 1.300
C18: H11 1.085, N14 1.335, N16 1.300
O19: C12 1.228

Double bonds: C12=O19, N16=C18

SMILES: N/C=N\C(=O)CC1CC1

Atoms in the order of the SMILES: N14, C18, N16, C12, O19, C10, C7, C13, C2